**Bond dissociation enthalpies (calculated, isolated molecules, 298.15 K, ±0.02 eV)**

**C=CC=CC(=O)C(F)(F)F**

bond,radicals formed,bond dissociation enthalpy (eV)
C-C,[CH]=C + [CH]=CC(=O)C(F)(F)F,5.130
C-F,C=CC=CC(=O)[C](F)F + [F],5.077
C-H,C=CC=[C]C(=O)C(F)(F)F + [H],4.920
C-H,[CH]=CC=CC(=O)C(F)(F)F + [H],4.869
C-H,C=C[C]=CC(=O)C(F)(F)F + [H],4.519
C-C,[CH]=CC=C + O=[C]C(F)(F)F,4.433
C-H,C=[C]C=CC(=O)C(F)(F)F + [H],4.201
C-C,C=CC=C[C]=O + F[C](F)F,3.654

**C=CC=CC(=O)C(N)=O**

bond,radicals formed,bond dissociation enthalpy (eV)
C-C,[CH]=C + [CH]=CC(=O)C(N)=O,5.094
N-H,C=CC=CC(=O)C([NH])=O + [H],5.078
C-H,C=CC=[C]C(=O)C(N)=O + [H],4.889
C-H,[CH]=CC=CC(=O)C(N)=O + [H],4.862
C-H,C=C[C]=CC(=O)C(N)=O + [H],4.502
C-C,[CH]=CC=C + NC(=O)[C]=O,4.472
C-N,C=CC=CC(=O)[C]=O + [NH2],4.383
C-H,C=[C]C=CC(=O)C(N)=O + [H],4.175
C-C,C=CC=C[C]=O + N[C]=O,3.460

**C=CC=CC(=O)C1CO1**

bond,radicals formed,bond dissociation enthalpy (eV)
C-C,[CH]=C + [CH]=CC(=O)C1CO1,5.126
C-H,C=CC=[C]C(=O)C1CO1 + [H],4.873
C-H,[CH]=CC=CC(=O)C1CO1 + [H],4.863
C-H,C=CC=CC(=O)C1[CH]O1 + [H],4.507
C-H,C=C[C]=CC(=O)C1CO1 + [H],4.499
C-H,C=[C]C=CC(=O)C1CO1 + [H],4.463
C-C,[CH]=CC=C + O=[C]C1CO1,4.328
C-H,C=CC=CC(=O)[C]1CO1 + [H],4.227
C-C,C=CC=C[C]=O + [CH]1CO1,3.842

**C=CC=CC(=O)C=C**

bond,radicals formed,bond dissociation enthalpy (eV)
C-C,[CH]=C + [CH]=CC(=O)C=C,5.038
C-H,[CH]=CC=CC(=O)C=C + [H],4.862
C-H,C=CC=[C]C(=O)C=C + [H],4.786
C-H,[CH]=CC(=O)C=CC=C + [H],4.777
C-H,C=[C]C(=O)C=CC=C + [H],4.658
C-H,C=C[C]=CC(=O)C=C + [H],4.387
C-C,[CH]=CC=C + C=C[C]=O,4.204
C-H,C=[C]C=CC(=O)C=C + [H],4.192
C-C,C=CC=C[C]=O + [CH]=C,4.096

**C=CC=CC(=O)C=O**

bond,radicals formed,bond dissociation enthalpy (eV)
C-C,[CH]=C + [CH]=CC(=O)C=O,5.098
C-H,C=CC=[C]C(=O)C=O + [H],4.880
C-H,[CH]=CC=CC(=O)C=O + [H],4.864
C-H,C=C[C]=CC(=O)C=O + [H],4.489
C-C,[CH]=CC=C + O=[C]C=O,4.230
C-H,C=[C]C=CC(=O)C=O + [H],4.176
C-H,C=CC=CC(=O)[C]=O + [H],3.820
C-C,C=CC=C[C]=O + [CH]=O,3.140

**C=CC=CC(=O)CC#N**

bond,radicals formed,bond dissociation enthalpy (eV)
C-C,[CH]=C + [CH]=CC(=O)CC#N,5.083
C-H,[CH]=CC=CC(=O)CC#N + [H],4.866
C-C,[CH2]C(=O)C=CC=C + [C]#N,4.866
C-H,C=CC=[C]C(=O)CC#N + [H],4.815
C-H,C=C[C]=CC(=O)CC#N + [H],4.385
C-C,[CH]=CC=C + N#CC[C]=O,4.340
C-H,C=[C]C=CC(=O)CC#N + [H],4.195
C-H,C=CC=CC(=O)[CH]C#N + [H],3.851
C-C,C=CC=C[C]=O + [CH2]C#N,3.226

**C=CC=CC(=O)CC(=O)O**

bond,radicals formed,bond dissociation enthalpy (eV)
C-C,[CH]=C + [CH]=CC(=O)CC(=O)O,5.098
C-H,C=CC=[C]C(=O)CC(=O)O + [H],4.889
C-H,[CH]=CC=CC(=O)CC(=O)O + [H],4.863
O-H,C=CC=CC(=O)CC([O])=O + [H],4.805
C-O,C=CC=CC(=O)C[C]=O + [OH],4.760
C-H,C=C[C]=CC(=O)CC(=O)O + [H],4.414
C-C,[CH]=CC=C + O=[C]CC(=O)O,4.307
C-H,C=[C]C=CC(=O)CC(=O)O + [H],4.215
C-H,C=CC=CC(=O)[CH]C(=O)O + [H],3.930
C-C,[CH2]C(=O)C=CC=C + O=[C]O,3.697
C-C,C=CC=C[C]=O + [CH2]C(=O)O,3.393

**C=CC=CC(=O)COC**

bond,radicals formed,bond dissociation enthalpy (eV)
C-C,[CH]=C + [CH]=CC(=O)COC,5.075
C-H,[CH]=CC=CC(=O)COC + [H],4.880
C-H,C=CC=[C]C(=O)COC + [H],4.811
C-H,C=C[C]=CC(=O)COC + [H],4.470
C-C,[CH]=CC=C + COC[C]=O,4.218
C-H,C=[C]C=CC(=O)COC + [H],4.193
C-H,[CH2]OCC(=O)C=CC=C + [H],4.191
C-H,C=CC=CC(=O)[CH]OC + [H],3.622
C-O,C=CC=CC(=O)C[O] + [CH3],3.598
C-C,C=CC=C[C]=O + [CH2]OC,3.397
C-O,[CH2]C(=O)C=CC=C + C[O],3.367